# Bonds broken and formed, computed (gas phase, 298.15 K, bond dissociation enthalpies in kJ/mol, machine-learned potential, ±2 kJ/mol)

C=CC(C)CCC(=O)O + BrBr (bromine) → C=CC(C)CCBr + O=C(O)Br
Broken: C-C in C=CC(C)CCC(=O)O 391.4, Br-Br in BrBr (bromine) 192.5
Formed: C-Br in C=CC(C)CCBr 300.8, C-Br in O=C(O)Br 287.7
ΔH = 583.9 - 588.5 = -4.6 kJ/mol

C=CC(C)CCC(=O)OC + N (ammonia) → C=CC(C)CCC(N)=O + CO (methanol)
Broken: C-O in C=CC(C)CCC(=O)OC 418.6, N-H in N (ammonia) 448.6
Formed: C-N in C=CC(C)CCC(N)=O 413.5, O-H in CO (methanol) 438.1
ΔH = 867.2 - 851.6 = 15.6 kJ/mol

C=CC(C)CCC(C)(C)C + O (water) → CC(O)CCC(C)(C)C + C=C (ethylene)
Broken: C-C in C=CC(C)CCC(C)(C)C 415.1, O-H in O (water) 496.4
Formed: C-O in CC(O)CCC(C)(C)C 400.0, C-H in C=C (ethylene) 462.1
ΔH = 911.5 - 862.1 = 49.4 kJ/mol